Proton affinities (computed, isolated molecules, 298.15 K, machine-learned potential, ±2 kJ/mol)

O=CC(O)C(O)c1ccco1:

| ion formed | atom | proton affinity (kJ/mol) |
| --- | --- | --- |
| OC(C=[OH+])C(O)c1ccco1 | O | 823 |
| O=CC(O)C([OH2+])c1ccco1 | O | 821 |
| O=CC([OH2+])C(O)c1ccco1 | O | 811 |

C=CCCC(C=C)c1ccncc1:

| ion formed | atom | proton affinity (kJ/mol) |
| --- | --- | --- |
| C=CCCC(C=C)c1cc[nH+]cc1 | N | 956 |

O=C(O)C(=O)Cc1cccs1:

| ion formed | atom | proton affinity (kJ/mol) |
| --- | --- | --- |
| O=C(O)C(=[OH+])Cc1cccs1 | O | 802 |
| O=C(Cc1cccs1)C(O)=[OH+] | O | 799 |

CN(C)c1cccc2ccc(S(C)(=O)=O)cc12:

| ion formed | atom | proton affinity (kJ/mol) |
| --- | --- | --- |
| C[NH+](C)c1cccc2ccc(S(C)(=O)=O)cc12 | N | 930 |
| CN(C)c1cccc2ccc(S(C)(=O)=[OH+])cc12 | O | 852 |

COC(=O)c1c(Cc2ccnnn2)cccc1NO:

| ion formed | atom | proton affinity (kJ/mol) |
| --- | --- | --- |
| COC(=O)c1c(Cc2ccnn[nH+]2)cccc1NO | N | 951 |
| COC(=O)c1c(Cc2ccn[nH+]n2)cccc1NO | N | 934 |
| COC(=O)c1c(Cc2cc[nH+]nn2)cccc1NO | N | 922 |
| COC(=O)c1c(Cc2ccnnn2)cccc1[NH2+]O | N | 912 |
| COC(=[OH+])c1c(Cc2ccnnn2)cccc1NO | O | 896 |

CSCC(=O)N(c1nccnn1)P(C)C:

| ion formed | atom | proton affinity (kJ/mol) |
| --- | --- | --- |
| CSCC(=O)N(c1nccnn1)[PH+](C)C | P | 959 |
| CSCC(=O)N(c1nccn[nH+]1)P(C)C | N | 942 |
| CSCC(=[OH+])N(c1nccnn1)P(C)C | O | 930 |
| CSCC(=O)N(c1nncc[nH+]1)P(C)C | N | 917 |
| CSCC(=O)N(c1ncc[nH+]n1)P(C)C | N | 894 |

O=[N+]([O-])c1nccc(C(F)(F)F)n1:

| ion formed | atom | proton affinity (kJ/mol) |
| --- | --- | --- |
| O=[N+]([O-])c1nc(C(F)(F)F)cc[nH+]1 | N | 806 |
| O=[N+]([O-])c1nccc(C(F)(F)F)[nH+]1 | N | 800 |

CC(=O)c1cnccc1C(F)(F)F:

| ion formed | atom | proton affinity (kJ/mol) |
| --- | --- | --- |
| CC(=O)c1c[nH+]ccc1C(F)(F)F | N | 890 |
| CC(=[OH+])c1cnccc1C(F)(F)F | O | 821 |